Computed reaction thermochemistry (isolated molecules, 298.15 K, ±0.03 eV)

{"reaction": "Cc1nc(C(C)C)n[nH]1 + ClCl (chlorine) -> Cc1nc(C(C)CCl)n[nH]1 + Cl (hydrogen chloride)", "type": "chlorination of a saturated carbon", "reaction_enthalpy_ev": -1.247, "gibbs_energy_of_reaction_ev": -1.223, "log10_k": 20.7}
{"reaction": "Cc1nc(C(C)C)n[nH]1 + C (methane) -> CC (ethane) + CCc1n[nH]c(C)n1", "type": "exchange of groups with methane", "reaction_enthalpy_ev": 0.182, "gibbs_energy_of_reaction_ev": 0.133, "log10_k": -2.2}
{"reaction": "Cc1nc(C(C)C)n[nH]1 + ClCl (chlorine) -> CC(C)c1n[nH]c(CCl)n1 + Cl (hydrogen chloride)", "type": "chlorination of a saturated carbon", "reaction_enthalpy_ev": -1.115, "gibbs_energy_of_reaction_ev": -1.068, "log10_k": 18.1}
{"reaction": "Cc1nc(C(C)C)n[nH]1 + C (methane) -> CCC (propane) + Cc1n[nH]c(C)n1", "type": "exchange of groups with methane", "reaction_enthalpy_ev": 0.170, "gibbs_energy_of_reaction_ev": 0.083, "log10_k": -1.4}